Bond strengths, calculated (gas phase, 298.15 K, ±0.02 eV)

**O=[N+]([O-])CCB(O)O**

| bond | radicals formed | bond dissociation enthalpy (eV) |
| --- | --- | --- |
| B-O | O=[N+]([O-])CC[B]O + [OH] (hydroxyl radical) | 6.495 |
| O-H | [O]B(O)CC[N+](=O)[O-] + [H] (hydrogen atom) | 5.001 |
| C-B | [CH2]C[N+](=O)[O-] + O[B]O | 4.616 |
| C-H | O=[N+]([O-])C[CH]B(O)O + [H] (hydrogen atom) | 4.207 |
| C-H | O=[N+]([O-])[CH]CB(O)O + [H] (hydrogen atom) | 4.023 |
| C-C | [CH2][N+](=O)[O-] + [CH2]B(O)O | 3.816 |
| C-N | O=[N+][O-] + [CH2]CB(O)O | 2.711 |

**O=C(Nc1cnco1)C1NCC2CCCCCCC21**

| bond | radicals formed | bond dissociation enthalpy (eV) |
| --- | --- | --- |
| C-N | [NH]C(=O)C1NCC2CCCCCCC21 + [c]1cnco1 | 5.312 |
| C-H | O=C(Nc1[c]nco1)C1NCC2CCCCCCC21 + [H] (hydrogen atom) | 5.277 |
| C-H | O=C(Nc1cn[c]o1)C1NCC2CCCCCCC21 + [H] (hydrogen atom) | 5.178 |
| C-H | O=C(Nc1cnco1)C1NCC2[CH]CCCCCC21 + [H] (hydrogen atom) | 4.291 |
| C-H | O=C(Nc1cnco1)C1NCC2CCCC[CH]CC21 + [H] (hydrogen atom) | 4.246 |
| C-H | O=C(Nc1cnco1)C1NC[C]2CCCCCCC21 + [H] (hydrogen atom) | 4.243 |
| C-H | O=C(Nc1cnco1)C1NCC2C[CH]CCCCC21 + [H] (hydrogen atom) | 4.185 |
| C-H | O=C(Nc1cnco1)C1NCC2CCCCC[CH]C21 + [H] (hydrogen atom) | 4.171 |
| C-H | O=C(Nc1cnco1)C1NCC2CCC[CH]CCC21 + [H] (hydrogen atom) | 4.165 |
| C-H | O=C(Nc1cnco1)C1NCC2CC[CH]CCCC21 + [H] (hydrogen atom) | 4.083 |
| N-H | O=C(Nc1cnco1)C1[N]CC2CCCCCCC21 + [H] (hydrogen atom) | 4.082 |
| C-H | O=C(Nc1cnco1)C1N[CH]C2CCCCCCC21 + [H] (hydrogen atom) | 4.006 |
| C-H | O=C(Nc1cnco1)C1NCC2CCCCCC[C]21 + [H] (hydrogen atom) | 3.974 |
| N-H | O=C([N]c1cnco1)C1NCC2CCCCCCC21 + [H] (hydrogen atom) | 3.962 |
| C-C | O=[C]Nc1cnco1 + [CH]1NCC2CCCCCCC12 | 3.776 |
| C-H | O=C(Nc1cnco1)[C]1NCC2CCCCCCC12 + [H] (hydrogen atom) | 3.651 |
| C-N | O=[C]C1NCC2CCCCCCC21 + [NH]c1cnco1 | 3.361 |